## Calculated conformers (gas phase, atoms numbered as in the SMILES, hydrogens last, machine-learned potential, ±0.4 kJ/mol)

### CC(=O)O/C=C/C=C/C=C\CF

| conformer | shape | relative energy (kJ/mol) |
| --- | --- | --- |
| 1 | C1-C2-O4-C5 -180°; C2-O4-C5-C6 -180°; C5-C6-C7-C8 180°; C7-C8-C9-C10 178°; C9-C10-C11-F12 129° | 0.00 |
| 2 | C1-C2-O4-C5 179°; C2-O4-C5-C6 178°; C5-C6-C7-C8 178°; C7-C8-C9-C10 -36°; C9-C10-C11-F12 -143° | 9.61 |
| 3 | C1-C2-O4-C5 -179°; C2-O4-C5-C6 178°; C5-C6-C7-C8 -31°; C7-C8-C9-C10 -178°; C9-C10-C11-F12 -130° | 13.03 |
| 4 | C1-C2-O4-C5 180°; C2-O4-C5-C6 -7°; C5-C6-C7-C8 -180°; C7-C8-C9-C10 -178°; C9-C10-C11-F12 -129° | 13.68 |
| 5 | C1-C2-O4-C5 -178°; C2-O4-C5-C6 -171°; C5-C6-C7-C8 31°; C7-C8-C9-C10 179°; C9-C10-C11-F12 4° | 17.49 |

### CC(=O)O/C=C/C=C\C=C/CF

| conformer | shape | relative energy (kJ/mol) |
| --- | --- | --- |
| 1 | C1-C2-O4-C5 -179°; C2-O4-C5-C6 -180°; C5-C6-C7-C8 180°; C7-C8-C9-C10 179°; C9-C10-C11-F12 134° | 0.00 |
| 2 | C1-C2-O4-C5 180°; C2-O4-C5-C6 180°; C5-C6-C7-C8 -180°; C7-C8-C9-C10 180°; C9-C10-C11-F12 0° | 4.63 |
| 3 | C1-C2-O4-C5 -180°; C2-O4-C5-C6 -177°; C5-C6-C7-C8 176°; C7-C8-C9-C10 -52°; C9-C10-C11-F12 -134° | 6.28 |
| 4 | C1-C2-O4-C5 179°; C2-O4-C5-C6 -4°; C5-C6-C7-C8 179°; C7-C8-C9-C10 179°; C9-C10-C11-F12 130° | 12.78 |

### CC(=O)O/C=C/C=C\C=C\CF

| conformer | shape | relative energy (kJ/mol) |
| --- | --- | --- |
| 1 | C1-C2-O4-C5 -180°; C2-O4-C5-C6 180°; C5-C6-C7-C8 180°; C7-C8-C9-C10 180°; C9-C10-C11-F12 0° | 0.00 |
| 2 | C1-C2-O4-C5 -180°; C2-O4-C5-C6 179°; C5-C6-C7-C8 -176°; C7-C8-C9-C10 42°; C9-C10-C11-F12 119° | 12.28 |
| 3 | C1-C2-O4-C5 178°; C2-O4-C5-C6 170°; C5-C6-C7-C8 39°; C7-C8-C9-C10 -173°; C9-C10-C11-F12 121° | 12.40 |
| 4 | C1-C2-O4-C5 -180°; C2-O4-C5-C6 -8°; C5-C6-C7-C8 180°; C7-C8-C9-C10 179°; C9-C10-C11-F12 -121° | 12.46 |

### CC(=O)O/C=C/C=C/C=C/CO

| conformer | shape | relative energy (kJ/mol) |
| --- | --- | --- |
| 1 | C1-C2-O4-C5 -180°; C2-O4-C5-C6 -180°; C5-C6-C7-C8 -180°; C7-C8-C9-C10 -180°; C9-C10-C11-O12 125° | 0.00 |
| 2 | C1-C2-O4-C5 180°; C2-O4-C5-C6 178°; C5-C6-C7-C8 179°; C7-C8-C9-C10 -27°; C9-C10-C11-O12 122° | 7.46 |
| 3 | C1-C2-O4-C5 -179°; C2-O4-C5-C6 -176°; C5-C6-C7-C8 31°; C7-C8-C9-C10 180°; C9-C10-C11-O12 -121° | 8.02 |
| 4 | C1-C2-O4-C5 -179°; C2-O4-C5-C6 -180°; C5-C6-C7-C8 -30°; C7-C8-C9-C10 180°; C9-C10-C11-O12 -1° | 11.59 |
| 5 | C1-C2-O4-C5 -180°; C2-O4-C5-C6 0°; C5-C6-C7-C8 -180°; C7-C8-C9-C10 180°; C9-C10-C11-O12 -1° | 12.61 |

### CC(=O)O/C=C/C=C/C=C\CO

| conformer | shape | relative energy (kJ/mol) |
| --- | --- | --- |
| 1 | C1-C2-O4-C5 180°; C2-O4-C5-C6 -180°; C5-C6-C7-C8 -180°; C7-C8-C9-C10 -180°; C9-C10-C11-O12 119° | 0.00 |
| 2 | C1-C2-O4-C5 180°; C2-O4-C5-C6 180°; C5-C6-C7-C8 180°; C7-C8-C9-C10 178°; C9-C10-C11-O12 59° | 3.51 |
| 3 | C1-C2-O4-C5 -180°; C2-O4-C5-C6 -179°; C5-C6-C7-C8 179°; C7-C8-C9-C10 -180°; C9-C10-C11-O12 -133° | 4.82 |
| 4 | C1-C2-O4-C5 179°; C2-O4-C5-C6 -179°; C5-C6-C7-C8 180°; C7-C8-C9-C10 -178°; C9-C10-C11-O12 -103° | 5.90 |
| 5 | C1-C2-O4-C5 -180°; C2-O4-C5-C6 6°; C5-C6-C7-C8 -180°; C7-C8-C9-C10 -180°; C9-C10-C11-O12 -119° | 13.75 |

### CC(=O)O/C=C/C=C\C=C\CO

| conformer | shape | relative energy (kJ/mol) |
| --- | --- | --- |
| 1 | C1-C2-O4-C5 -180°; C2-O4-C5-C6 -180°; C5-C6-C7-C8 -180°; C7-C8-C9-C10 -179°; C9-C10-C11-O12 120° | 0.00 |
| 2 | C1-C2-O4-C5 179°; C2-O4-C5-C6 180°; C5-C6-C7-C8 180°; C7-C8-C9-C10 178°; C9-C10-C11-O12 -7° | 1.54 |
| 3 | C1-C2-O4-C5 -180°; C2-O4-C5-C6 179°; C5-C6-C7-C8 -180°; C7-C8-C9-C10 -179°; C9-C10-C11-O12 126° | 5.22 |
| 4 | C1-C2-O4-C5 -177°; C2-O4-C5-C6 -177°; C5-C6-C7-C8 177°; C7-C8-C9-C10 -40°; C9-C10-C11-O12 -118° | 13.38 |
| 5 | C1-C2-O4-C5 -180°; C2-O4-C5-C6 -179°; C5-C6-C7-C8 175°; C7-C8-C9-C10 -43°; C9-C10-C11-O12 5° | 15.27 |